**Bond dissociation enthalpy by substituent, calculated (gas phase, 298.15 K, ±0.6 kcal/mol)**

substituent: molecule, product, bond dissociation enthalpy (kcal/mol)
tert-butyl: CC(C)(C)c1cc(C(N)=O)no1, CC(C)(C)c1[c]c(C(N)=O)no1 + [H], 122.8
methyl: Cc1cc(C(N)=O)no1, Cc1[c]c(C(N)=O)no1 + [H], 123.0
dimethylphosphino: CP(C)c1cc(C(N)=O)no1, CP(C)c1[c]c(C(N)=O)no1 + [H], 123.0
aminomethyl: NCc1cc(C(N)=O)no1, NCc1[c]c(C(N)=O)no1 + [H], 123.0
methylthio: CSc1cc(C(N)=O)no1, CSc1[c]c(C(N)=O)no1 + [H], 123.2
amino: NC(=O)c1cc(N)on1, NC(=O)c1[c]c(N)on1 + [H], 123.6
methoxycarbonyl: COC(=O)c1cc(C(N)=O)no1, COC(=O)c1[c]c(C(N)=O)no1 + [H], 124.0
acetyl: CC(=O)c1cc(C(N)=O)no1, CC(=O)c1[c]c(C(N)=O)no1 + [H], 124.3
carbamoyl: NC(=O)c1cc(C(N)=O)on1, NC(=O)c1[c]c(C(N)=O)on1 + [H], 124.5
trifluoromethoxy: NC(=O)c1cc(OC(F)(F)F)on1, NC(=O)c1[c]c(OC(F)(F)F)on1 + [H], 124.8
fluoro: NC(=O)c1cc(F)on1, NC(=O)c1[c]c(F)on1 + [H], 124.8
methylsulfonyl: CS(=O)(=O)c1cc(C(N)=O)no1, CS(=O)(=O)c1[c]c(C(N)=O)no1 + [H], 124.8

dimethylamino: CC(=O)Nc1ncc(N(C)C)cn1, CC(=O)Nc1n[c]c(N(C)C)cn1 + [H], 104.5
acetamido: CC(=O)Nc1cnc(NC(C)=O)nc1, CC(=O)Nc1[c]nc(NC(C)=O)nc1 + [H], 105.6
acetyl: CC(=O)Nc1ncc(C(C)=O)cn1, CC(=O)Nc1n[c]c(C(C)=O)cn1 + [H], 105.9
amino: CC(=O)Nc1ncc(N)cn1, CC(=O)Nc1n[c]c(N)cn1 + [H], 106.2
ethyl: CCc1cnc(NC(C)=O)nc1, CCc1[c]nc(NC(C)=O)nc1 + [H], 106.3
methyl: CC(=O)Nc1ncc(C)cn1, CC(=O)Nc1n[c]c(C)cn1 + [H], 106.3
phenyl: CC(=O)Nc1ncc(-c2ccccc2)cn1, CC(=O)Nc1n[c]c(-c2ccccc2)cn1 + [H], 106.6
mercapto: CC(=O)Nc1ncc(S)cn1, CC(=O)Nc1n[c]c(S)cn1 + [H], 107.5
methoxycarbonyl: COC(=O)c1cnc(NC(C)=O)nc1, COC(=O)c1[c]nc(NC(C)=O)nc1 + [H], 108.0
bromo: CC(=O)Nc1ncc(Br)cn1, CC(=O)Nc1n[c]c(Br)cn1 + [H], 108.1
methylsulfonyl: CC(=O)Nc1ncc(S(C)(=O)=O)cn1, CC(=O)Nc1n[c]c(S(C)(=O)=O)cn1 + [H], 108.1
nitro: CC(=O)Nc1ncc([N+](=O)[O-])cn1, CC(=O)Nc1n[c]c([N+](=O)[O-])cn1 + [H], 109.2

tert-butyl: CC(C)(C)c1cccc2cc(C3CC3)[nH]c12, CC(C)(C)c1cccc2c1[N]C(C1CC1)=C2 + [H], 87.6
H: c1ccc2[nH]c(C3CC3)cc2c1, C1=C(C2CC2)[N]c2ccccc21 + [H], 88.8
carbamoyl: NC(=O)c1cccc2cc(C3CC3)[nH]c12, NC(=O)c1cccc2c1[N]C(C1CC1)=C2 + [H], 89.9
cyclopropyl: c1cc(C2CC2)c2[nH]c(C3CC3)cc2c1, C1=C(C2CC2)[N]c2c1cccc2C1CC1 + [H], 90.5
fluoro: Fc1cccc2cc(C3CC3)[nH]c12, Fc1cccc2c1[N]C(C1CC1)=C2 + [H], 90.6
methylthio: CSc1cccc2cc(C3CC3)[nH]c12, CSc1cccc2c1[N]C(C1CC1)=C2 + [H], 90.8
bromo: Brc1cccc2cc(C3CC3)[nH]c12, Brc1cccc2c1[N]C(C1CC1)=C2 + [H], 91.5
hydroxymethyl: OCc1cccc2cc(C3CC3)[nH]c12, OCc1cccc2c1[N]C(C1CC1)=C2 + [H], 91.8
ethynyl: C#Cc1cccc2cc(C3CC3)[nH]c12, C#Cc1cccc2c1[N]C(C1CC1)=C2 + [H], 92.1
methylsulfonyl: CS(=O)(=O)c1cccc2cc(C3CC3)[nH]c12, CS(=O)(=O)c1cccc2c1[N]C(C1CC1)=C2 + [H], 94.8
methoxycarbonyl: COC(=O)c1cccc2cc(C3CC3)[nH]c12, COC(=O)c1cccc2c1[N]C(C1CC1)=C2 + [H], 97.7
carboxy: O=C(O)c1cccc2cc(C3CC3)[nH]c12, O=C(O)c1cccc2c1[N]C(C1CC1)=C2 + [H], 97.9